Calculated positions (Å), relaxed molecules. Atoms in no particular order

atom x y z
C1 -0.749 1.414 2.560
C2 0.613 0.802 -2.427
H3 -1.474 1.686 5.706
H4 -1.254 3.250 1.590
H5 2.690 -1.141 -2.754
H6 -0.154 -0.544 3.238
C7 0.076 0.529 0.017
H8 0.555 -1.297 1.037
H9 0.213 -0.243 -4.258
Si10 -0.654 -2.454 -1.742
H11 -1.445 -1.989 -2.901
H12 -0.255 -3.859 -1.975
C13 1.062 -0.012 -3.608
C14 -1.096 1.099 4.876
C15 -0.851 2.258 1.449
O16 -1.174 1.938 3.740
H17 1.533 -1.795 -0.818
C18 0.884 -1.376 -1.590
C19 1.625 -1.279 -2.945
H20 -0.547 2.487 -0.639
C21 0.164 -0.294 1.136
H22 -0.066 0.801 5.078
H23 1.513 -2.166 -3.569
C24 -0.241 0.132 2.402
H25 0.369 1.853 -2.501
C26 0.516 0.067 -1.307
H27 1.803 0.499 -4.221
H28 -1.713 0.207 4.750
C29 -0.448 1.820 0.206
H30 -1.495 -2.392 -0.530

Bonds of each atom but hydrogen, with their lengths:
C1: C15 1.399, O16 1.359, C24 1.388
C2: C13 1.503, H25 1.081, C26 1.343
C7: C21 1.392, C26 1.470, C29 1.406
Si10: H11 1.478, H12 1.479, C18 1.884, H30 1.477
C13: C2 1.503, H9 1.094, C19 1.537, H27 1.089
C14: H3 1.085, O16 1.414, H22 1.091, H28 1.092
C15: C1 1.399, H4 1.080, C29 1.378
O16: C1 1.359, C14 1.414
C18: Si10 1.884, H17 1.092, C19 1.547, C26 1.516
C19: H5 1.091, C13 1.537, C18 1.547, H23 1.090
C21: C7 1.392, H8 1.081, C24 1.396
C24: C1 1.388, H6 1.079, C21 1.396
C26: C2 1.343, C7 1.470, C18 1.516
C29: C7 1.406, C15 1.378, H20 1.081

Double bond: C2=C26
Aromatic bonds: C1:C15, C1:C24, C7:C21, C7:C29, C15:C29, C21:C24

SMILES: COc1ccc(C2=CCC[C@@H]2[SiH3])cc1

Atoms in the order of the SMILES: C14, O16, C1, C24, C21, C7, C26, C2, C13, C19, C18, Si10, C29, C15

---

atom x y z
H1 2.128 0.576 0.385
H2 -1.288 -0.721 -1.516
H3 2.909 0.279 -1.162
H4 0.862 4.517 -0.893
C5 -1.217 -0.923 -0.457
H6 1.085 -1.612 1.936
H7 -3.332 -0.755 -0.118
C8 -2.263 -1.177 1.695
C9 1.279 -1.084 -0.739
C10 0.567 3.615 -1.416
O11 1.306 2.553 -0.794
O12 0.350 1.133 -2.247
N13 -4.400 -1.187 3.164
C14 1.945 0.298 -0.651
H15 0.817 3.678 -2.471
C16 -2.363 -0.933 0.326
H17 -0.499 3.438 -1.309
H18 -0.950 -1.612 3.337
C19 -3.446 -1.184 2.508
H20 1.006 -1.263 -1.779
C21 -1.018 -1.416 2.277
C22 0.122 -1.407 1.487
C23 1.098 1.347 -1.325
N24 3.029 -2.896 -0.009
C25 0.030 -1.157 0.118
C26 2.250 -2.110 -0.345

Bonds of each atom but hydrogen, with their lengths:
C5: H2 1.080, C16 1.388, C25 1.393
C8: C16 1.394, C19 1.435, C21 1.395
C9: C14 1.537, H20 1.090, C25 1.517, C26 1.467
C10: H4 1.084, O11 1.436, H15 1.086, H17 1.086
O11: C10 1.436, C23 1.334
O12: C23 1.206
N13: C19 1.158
C14: H1 1.088, H3 1.091, C9 1.537, C23 1.507
C16: C5 1.388, H7 1.081, C8 1.394
C19: C8 1.435, N13 1.158
C21: C8 1.395, H18 1.080, C22 1.387
C22: H6 1.082, C21 1.387, C25 1.395
C23: O11 1.334, O12 1.206, C14 1.507
N24: C26 1.157
C25: C5 1.393, C9 1.517, C22 1.395
C26: C9 1.467, N24 1.157

Double bond: O12=C23
Triple bonds: N13#C19, N24#C26
Aromatic bonds: C5:C16, C5:C25, C8:C16, C8:C21, C21:C22, C22:C25

SMILES: COC(=O)C[C@@H](C#N)c1ccc(C#N)cc1

Atoms in the order of the SMILES: C10, O11, C23, O12, C14, C9, C26, N24, C25, C5, C16, C8, C19, N13, C21, C22

---

atom x y z
H1 -1.457 0.934 -1.051
Cl2 -1.629 -2.527 0.186
H3 3.689 1.148 -0.546
C4 -2.233 -0.946 -0.406
H5 -2.772 -1.145 -1.326
C6 1.054 0.066 0.865
H7 1.363 0.312 1.879
C8 -0.421 0.351 0.697
C9 -1.076 0.003 -0.627
C10 1.902 0.825 -0.118
O11 1.488 1.526 -1.004
H12 1.229 -1.002 0.710
H13 -2.910 -0.567 0.352
O14 3.210 0.629 0.114
H15 -0.362 -0.416 -1.331
O16 -1.073 0.808 1.606

Bonds of each atom but hydrogen, with their lengths:
Cl2: C4 1.793
C4: Cl2 1.793, H5 1.085, C9 1.513, H13 1.085
C6: H7 1.088, C8 1.512, C10 1.504, H12 1.093
C8: C6 1.512, C9 1.518, O16 1.208
C9: H1 1.092, C4 1.513, C8 1.518, H15 1.087
C10: C6 1.504, O11 1.203, O14 1.343
O11: C10 1.203
O14: H3 0.967, C10 1.343
O16: C8 1.208

Double bonds: C8=O16, C10=O11

SMILES: O=C(O)CC(=O)CCCl

Atoms in the order of the SMILES: O11, C10, O14, C6, C8, O16, C9, C4, Cl2

---

atom x y z
C1 1.122 -1.688 0.860
C2 1.154 -0.559 -0.121
H3 1.871 0.200 0.192
H4 0.329 2.371 1.169
H5 0.221 1.970 -2.974
C6 -2.332 -0.547 -1.234
H7 -1.786 1.064 0.731
H8 -2.398 0.449 -1.673
H9 1.539 0.969 -2.342
H10 0.037 0.203 -2.908
H11 -1.087 -0.314 1.575
H12 1.856 -2.618 2.602
H13 2.641 -1.006 2.152
O14 -0.126 1.257 -1.124
O15 -0.988 -0.898 -0.957
H16 0.402 -2.472 0.657
C17 1.912 -1.775 1.928
C18 -0.849 0.569 0.983
C19 -0.212 0.099 -0.319
H20 -2.697 -1.280 -1.948
C21 0.026 1.525 1.782
H22 1.470 -0.943 -1.093
H23 0.919 1.029 2.157
H24 -0.524 1.908 2.642
C25 0.454 1.074 -2.403
H26 -2.953 -0.587 -0.338

Bonds of each atom but hydrogen, with their lengths:
C1: C2 1.496, H16 1.084, C17 1.331
C2: C1 1.496, H3 1.090, C19 1.529, H22 1.092
C6: H8 1.090, O15 1.416, H20 1.086, H26 1.091
O14: C19 1.413, C25 1.416
O15: C6 1.416, C19 1.415
C17: C1 1.331, H12 1.081, H13 1.083
C18: H7 1.089, H11 1.089, C19 1.524, C21 1.522
C19: C2 1.529, O14 1.413, O15 1.415, C18 1.524
C21: H4 1.088, C18 1.522, H23 1.088, H24 1.090
C25: H5 1.088, H9 1.092, H10 1.090, O14 1.416

Double bond: C1=C17

SMILES: C=CCC(CC)(OC)OC

Atoms in the order of the SMILES: C17, C1, C2, C19, C18, C21, O15, C6, O14, C25